**Geometry (calculated, gas phase, Å, at the energy minimum)**

21
C9H12
H 0.99 2.05 2.30
H 1.49 -1.99 0.10
C -0.54 -1.89 -0.49
H 0.07 1.44 -1.28
H 1.93 0.68 0.46
H 0.44 -3.44 0.54
C 0.88 3.19 0.56
H -0.58 2.04 1.52
C -1.87 -2.58 -0.57
C 0.85 0.70 0.63
H -1.02 -0.48 -2.07
C 0.52 -2.46 0.09
H 0.62 -0.14 1.29
C -0.48 -0.56 -1.13
H -2.65 -1.98 -0.09
H 1.50 4.99 -0.67
H -1.83 -3.56 -0.10
C 0.49 2.01 1.33
C 1.21 4.15 -0.10
H -2.17 -2.71 -1.61
C 0.13 0.54 -0.67
SMILES: C#CCC/C=C\C(=C)C

24
C7H12ClNO3
C 1.03 -0.79 -0.24
H 0.67 -1.61 -0.86
H 1.25 2.57 -0.49
H -0.48 1.83 0.98
C -0.03 -0.26 0.72
H -3.89 -0.46 -0.16
N 2.80 1.68 0.55
H -3.87 -2.16 -0.64
H 1.92 -1.11 0.30
H 0.53 0.68 -1.73
C 0.39 1.19 1.03
C 1.42 1.59 -0.04
Cl 2.80 0.29 -2.07
H -2.16 -1.75 1.12
O -1.30 -0.19 0.09
C -1.99 -1.43 0.08
O 3.49 2.63 0.20
H -1.39 -2.20 -0.41
C 1.36 0.45 -1.06
O 3.14 0.80 1.32
H -3.12 -0.94 -1.68
H 0.83 1.27 2.02
H -0.11 -0.86 1.63
C -3.30 -1.23 -0.64
SMILES: CCO[C@H]1C[C@H](Cl)[C@H]([N+](=O)[O-])C1

24
C7H12ClNO3
H -0.46 -1.49 -1.83
H 1.68 2.60 -2.00
H -0.49 1.04 0.78
H 0.37 0.10 2.00
C 0.53 -0.66 -0.08
C -0.21 0.03 1.08
H 2.89 0.41 -0.24
C -1.47 -0.80 1.25
H 1.74 1.64 0.29
H 1.38 -1.24 0.30
O -2.42 1.01 2.39
H -0.29 -2.63 -0.49
O -3.61 -0.78 2.10
C 2.07 1.06 -0.57
Cl -2.57 0.17 -1.03
N -2.59 -0.12 1.97
H -2.59 -2.00 -0.19
C 2.51 1.97 -1.69
H -1.29 -1.71 1.83
H 3.33 2.60 -1.36
H 2.84 1.38 -2.55
C -0.50 -1.59 -0.75
C -1.85 -1.21 -0.17
O 1.00 0.25 -1.05
SMILES: CCO[C@@H]1C[C@H](Cl)[C@H]([N+](=O)[O-])C1